# Bonds broken and formed (computed, gas phase, 298.15 K, bond dissociation enthalpies in kcal/mol, ±0.5 kcal/mol)

CSCNC(=O)CN(C)C + ammonia (N) -> CSCNC(=O)C(N)N(C)C + hydrogen ([H][H])
Broken: C-H in CSCNC(=O)CN(C)C 89.6, N-H in ammonia (N) 107.2
Formed: C-N in CSCNC(=O)C(N)N(C)C 79.4, H-H in hydrogen ([H][H]) 104.1
ΔH = 196.8 - 183.5 = 13.3 kcal/mol